## Isomers (computed, gas phase, 298.15 K)

### C3H5BN2O3S (±0.5 kcal/mol)

isomer: enthalpy above the lowest of these (kcal/mol)
COc1nc(B(O)O)ns1: 0.0
CSc1nc(B(O)O)no1: 16.2

### C9H17ClO (±0.5 kcal/mol)

CC[C@@H]1C[C@@H](OC)CC[C@@H]1Cl: 8.6
CCO[C@@H]1CCCC[C@@H](Cl)C1: 14.1
CC(C)(C)CC[C@@H](Cl)[C@@H]1CO1: 30.0
CC(C)(C)[C@@H](CC=O)CCCl: 11.7
C[C@@H]1CC[C@@H](CCO)[C@@H](Cl)C1: 0.0
C[C@@H]1CCCO[C@@H](C)C[C@@H]1Cl: 13.4

### C4H8BrNO (±0.17 kcal/mol)

CN(C)[C@@H]1O[C@@H]1Br: 0.9
CN(C)[C@@H]1O[C@H]1Br: 0.0

### C11H12O (±0.2 kcal/mol)

C=CC/C=C/Oc1ccccc1: 0.4
C=CC/C=C\Oc1ccccc1: 0.0

### C4H9FN2O (±0.18 kcal/mol)

NC/C(CCF)=N\O: 0.8
NC/C(CCF)=N/O: 0.0

### C13H23N4O6P (±0.3 kcal/mol)

COCC[P@@](C)O[C@@](C)(CC(=O)O[C@@H](C)C(=O)OC)n1cnnn1: 1.0
COCC[P@@](C)O[C@](C)(CC(=O)O[C@@H](C)C(=O)OC)n1cnnn1: 0.0
COCC[P@@](C)O[C@](C)(CC(=O)O[C@H](C)C(=O)OC)n1cnnn1: 3.5
COCC[P@@](C)O[C@@](C)(CC(=O)O[C@H](C)C(=O)OC)n1cnnn1: 5.3